Bond lengths and angles (computed, gas phase, atoms numbered as in the SMILES, hydrogens last)

**CON[C@@H](C(=O)O)c1cccs1**

| bond | length (Å) |
| --- | --- |
| C1-O2 | 1.421 |
| O2-N3 | 1.430 |
| N3-C4 | 1.453 |
| C4-C5 | 1.522 |
| C5=O6 | 1.199 |
| C5-O7 | 1.346 |
| C4-C8 | 1.498 |
| C8:C9 | 1.368 |
| C9:C10 | 1.420 |
| C10:C11 | 1.366 |
| C11:S12 | 1.710 |
| S12:C8 | 1.720 |

| angle | value (degrees) |
| --- | --- |
| C1-O2-N3 | 108.1 |
| O2-N3-C4 | 106.2 |
| N3-C4-C5 | 108.9 |
| N3-C4-C8 | 109.1 |
| C5-C4-C8 | 110.2 |
| C4-C5-O6 | 126.1 |
| C4-C5-O7 | 110.4 |
| O6-C5-O7 | 123.5 |
| C4-C8-C9 | 127.6 |
| C4-C8-S12 | 120.9 |
| C9-C8-S12 | 111.4 |
| C8-C9-C10 | 112.6 |
| C9-C10-C11 | 112.1 |
| C10-C11-S12 | 112.1 |

**CON[C@@H](CF)C(=O)O**

| bond | length (Å) |
| --- | --- |
| C1-O2 | 1.417 |
| O2-N3 | 1.433 |
| N3-C4 | 1.457 |
| C4-C5 | 1.514 |
| C5-F6 | 1.391 |
| C4-C7 | 1.524 |
| C7=O8 | 1.198 |
| C7-O9 | 1.339 |

| angle | value (degrees) |
| --- | --- |
| C1-O2-N3 | 108.6 |
| O2-N3-C4 | 106.3 |
| N3-C4-C5 | 114.8 |
| N3-C4-C7 | 109.5 |
| C5-C4-C7 | 111.3 |
| C4-C5-F6 | 107.4 |
| C4-C7-O8 | 123.2 |
| C4-C7-O9 | 114.1 |
| O8-C7-O9 | 122.7 |

**COc1ccc([C@@H](N)C(=O)O)cc1**

| bond | length (Å) |
| --- | --- |
| C1-O2 | 1.415 |
| O2-C3 | 1.357 |
| C3:C4 | 1.392 |
| C4:C5 | 1.393 |
| C5:C6 | 1.388 |
| C6-C7 | 1.510 |
| C7-N8 | 1.465 |
| C7-C9 | 1.534 |
| C9=O10 | 1.199 |
| C9-O11 | 1.338 |
| C6:C12 | 1.398 |
| C12:C13 | 1.383 |
| C13:C3 | 1.396 |

| angle | value (degrees) |
| --- | --- |
| C1-O2-C3 | 116.9 |
| O2-C3-C4 | 124.5 |
| O2-C3-C13 | 115.8 |
| C4-C3-C13 | 119.7 |
| C3-C4-C5 | 119.5 |
| C4-C5-C6 | 121.3 |
| C5-C6-C7 | 120.0 |
| C5-C6-C12 | 118.6 |
| C7-C6-C12 | 121.4 |
| C6-C7-N8 | 110.9 |
| C6-C7-C9 | 108.5 |
| N8-C7-C9 | 109.2 |
| C7-C9-O10 | 122.7 |
| C7-C9-O11 | 114.1 |